Isomers, computed (isolated molecules, 298.15 K)

**C14H20N4O3 (±0.3 kcal/mol)**

{"isomer": "CO[C@@H]1CO[C@@H]2CCNC[C@@H](C#Cc3nnc[nH]3)[C@]12OC", "relative_enthalpy_kcal_per_mol": 0.0}
{"isomer": "CO[C@@H]1CO[C@@H]2CCNC[C@@H](C#Cc3nnc[nH]3)[C@@]12OC", "relative_enthalpy_kcal_per_mol": 1.2}
{"isomer": "CO[C@@H]1CO[C@H]2CCNC[C@@H](C#Cc3nnc[nH]3)[C@]21OC", "relative_enthalpy_kcal_per_mol": 0.2}
{"isomer": "CO[C@@H]1CO[C@H]2CCNC[C@H](C#Cc3nnc[nH]3)[C@@]21OC", "relative_enthalpy_kcal_per_mol": 0.9}

**C19H31N3OS (±0.3 kcal/mol)**

{"isomer": "C#CN1C[C@@H]2CCCC[C@]2(C(C)(C)C)N[C@@H]1C(=O)N[C@@H]1CCCS1", "relative_enthalpy_kcal_per_mol": 0.0}
{"isomer": "C#CN1C[C@@H]2CCCC[C@@]2(C(C)(C)C)N[C@H]1C(=O)N[C@H]1CCCS1", "relative_enthalpy_kcal_per_mol": 4.9}
{"isomer": "C#CN1C[C@@H]2CCCC[C@@]2(C(C)(C)C)N[C@@H]1C(=O)N[C@@H]1CCCS1", "relative_enthalpy_kcal_per_mol": 5.9}
{"isomer": "C#CN1C[C@@H]2CCCC[C@@]2(C(C)(C)C)N[C@@H]1C(=O)N[C@H]1CCCS1", "relative_enthalpy_kcal_per_mol": 6.6}

**C6H10O2 (±0.18 kcal/mol)**

{"isomer": "C=C(C)/C=C/COO", "relative_enthalpy_kcal_per_mol": 0.0}
{"isomer": "C=C(C)/C=C\\COO", "relative_enthalpy_kcal_per_mol": 4.3}

**C4H3BrN2OS (±0.4 kcal/mol)**

{"isomer": "NC(=O)c1csc(Br)n1", "relative_enthalpy_kcal_per_mol": 0.4}
{"isomer": "CC(=O)c1snnc1Br", "relative_enthalpy_kcal_per_mol": 39.1}
{"isomer": "NC(=O)c1nc(Br)cs1", "relative_enthalpy_kcal_per_mol": 0.0}
{"isomer": "CC(=O)c1nsnc1Br", "relative_enthalpy_kcal_per_mol": 20.8}

**C8H6F3N3O (±0.7 kcal/mol)**

{"isomer": "N#CCc1ccc(NOC(F)(F)F)cn1", "relative_enthalpy_kcal_per_mol": 29.4}
{"isomer": "FC(F)(F)COc1ccc2[nH]ncc2n1", "relative_enthalpy_kcal_per_mol": 0.0}
{"isomer": "C#Cc1nc(NC(C)=O)c(C(F)(F)F)[nH]1", "relative_enthalpy_kcal_per_mol": 16.4}

**C9H14O3 (±0.2 kcal/mol)**

{"isomer": "COC[C@@H]1CC[C@H](C(C)=O)C1=O", "relative_enthalpy_kcal_per_mol": 0.0}
{"isomer": "COC[C@@H]1CC[C@@H](C(C)=O)C1=O", "relative_enthalpy_kcal_per_mol": 0.0}

**C15H21F3N2 (±0.3 kcal/mol)**

{"isomer": "NC[C@@]1(C(F)(F)F)CC[C@@H](CCCc2ccccn2)C1", "relative_enthalpy_kcal_per_mol": 0.3}
{"isomer": "NC[C@@]1(C(F)(F)F)CC[C@H](CCCc2ccccn2)C1", "relative_enthalpy_kcal_per_mol": 0.0}

**C12H27BNO3PSi (±0.3 kcal/mol)**

{"isomer": "CP(C)[C@@H]1CCC[C@@H]([Si](C)(C)C)[C@H]1/C=N/OB(O)O", "relative_enthalpy_kcal_per_mol": 0.2}
{"isomer": "CP(C)[C@@H]1CCC[C@@H]([Si](C)(C)C)[C@H]1/C=N\\OB(O)O", "relative_enthalpy_kcal_per_mol": 0.0}
{"isomer": "CP(C)[C@@H]1CCC[C@@H]([Si](C)(C)C)[C@@H]1/C=N/OB(O)O", "relative_enthalpy_kcal_per_mol": 2.0}